# Computed isomers (isolated molecules, 298.15 K, from a machine-learned potential, ±0.03 eV)

## C13H14O2

{"isomer": "C#CCCC(=O)C[C@@H](O)c1ccccc1", "delta_h_relative_to_the_lowest_isomer_listed_ev": 1.166}
{"isomer": "C=C(C)c1cccc(/C=C/C(=O)OC)c1", "delta_h_relative_to_the_lowest_isomer_listed_ev": 0.000}
{"isomer": "C#CCCOC(=O)Cc1ccc(C)cc1", "delta_h_relative_to_the_lowest_isomer_listed_ev": 0.781}
{"isomer": "CC(=O)OC1=C[C@@H](Cc2ccccc2)C1", "delta_h_relative_to_the_lowest_isomer_listed_ev": 0.466}

## C14H20N6O2Si

{"isomer": "C[Si@@](CCNc1nccc2c1OCC2)(CC(N)=O)n1ccnn1", "delta_h_relative_to_the_lowest_isomer_listed_ev": 0.000}
{"isomer": "C[Si](C)(C)c1c(NC(=O)n2c(N)cc3c2CC3)n[nH]c1C(N)=O", "delta_h_relative_to_the_lowest_isomer_listed_ev": 1.080}

## C10H11NO2S2

{"isomer": "CSc1cccc2cc(S(C)(=O)=O)[nH]c12", "delta_h_relative_to_the_lowest_isomer_listed_ev": 0.163}
{"isomer": "CSc1cc2cccc(S(C)(=O)=O)c2[nH]1", "delta_h_relative_to_the_lowest_isomer_listed_ev": 0.000}